# Calculated reaction thermochemistry (gas phase, 298.15 K, ±0.7 kcal/mol)

| reaction | reaction enthalpy (kcal/mol) | ΔG (kcal/mol) |
| --- | --- | --- |
| CC(=O)C(N)C(=O)NCCO + ClCl → CC(=O)C(N)(Cl)C(=O)NCCO + Cl | -27.3 | -27.0 |
| CC(=O)C(N)C(=O)NCCO + O → CC(O)(O)C(N)C(=O)NCCO | -7.5 | 4.7 |